Conformers (computed, isolated molecules, atoms numbered as in the SMILES, hydrogens last, machine-learned potential, ±0.4 kJ/mol)

c1ccc(O[C@@H]2O[C@@H]2[C@@H]2CO2)cc1:

conformer: shape, ΔE (kJ/mol)
1: C3-C4-O5-C6 -162°; C4-O5-C6-O7 -85°; O7-C8-C9-C10 170°, 0.0
2: C3-C4-O5-C6 -161°; C4-O5-C6-O7 -86°; O7-C8-C9-C10 -134°, 6.6
3: C3-C4-O5-C6 -7°; C4-O5-C6-O7 159°; O7-C8-C9-C10 171°, 7.4

c1ccc(O[C@@H]2O[C@H]2[C@@H]2CO2)cc1:

1: C3-C4-O5-C6 -160°; C4-O5-C6-O7 -86°; O7-C8-C9-C10 132°, 0.0
2: C3-C4-O5-C6 -161°; C4-O5-C6-O7 -86°; O7-C8-C9-C10 -109°, 0.7
3: C3-C4-O5-C6 167°; C4-O5-C6-O7 161°; O7-C8-C9-C10 -118°, 7.0

c1ccc(O[C@@H]2O[C@H]2[C@H]2CO2)cc1:

1: C3-C4-O5-C6 -161°; C4-O5-C6-O7 -87°; O7-C8-C9-C10 -23°, 0.0
2: C3-C4-O5-C6 -161°; C4-O5-C6-O7 -86°; O7-C8-C9-C10 -168°, 4.7

c1coc([C@@H]2O[C@H]2c2cccs2)c1:

1: O3-C4-C5-O6 50°; O6-C7-C8-C9 -161°, 0.0
2: O3-C4-C5-O6 -173°; O6-C7-C8-C9 -162°, 1.7
3: O3-C4-C5-O6 -172°; O6-C7-C8-C9 12°, 3.5
4: O3-C4-C5-O6 -105°; O6-C7-C8-C9 11°, 6.9